A distorted molecule: calculated positions (Å) and forces (meV/Å, ±9); atoms in the order of the SMILES, hydrogens last

## O=C(CF)SCc1ccc(Cl)cc1

Energy above the relaxed shape: 1156 meV

atom x y z Fx Fy Fz
O1 0.200 0.173 -2.517 3228 -6847 -2417
C2 -0.182 1.192 -2.213 -5389 5779 1225
C3 -1.428 1.863 -2.983 4494 -1600 -1439
F4 -1.690 3.050 -2.498 -967 2094 753
S5 0.151 2.068 -0.795 1187 815 1895
C6 1.427 0.962 0.006 -1415 -1305 -2145
C7 0.780 -0.173 0.759 72 426 118
C8 0.293 0.100 2.040 450 1774 -412
C9 -0.347 -0.824 2.783 -362 -1903 -53
C10 -0.468 -2.130 2.233 -374 2081 3251
Cl11 -1.107 -3.351 3.222 -517 -726 436
C12 0.034 -2.404 1.045 -113 -3028 -3304
C13 0.594 -1.459 0.238 1595 2092 -1674
H14 -0.939 1.926 -3.983 -932 227 217
H15 -2.238 1.197 -3.002 -1192 -780 198
H16 1.988 0.532 -0.828 68 227 32
H17 2.041 1.639 0.520 711 569 1131
H18 0.393 1.123 2.421 40 -432 -74
H19 -0.698 -0.614 3.769 -257 47 398
H20 -0.107 -3.415 0.615 187 602 489
H21 0.947 -1.640 -0.816 -514 -114 1377